# Bonds broken and formed, computed (isolated molecules, 298.15 K, bond dissociation enthalpies in kJ/mol, machine-learned potential, ±2 kJ/mol)

C=CC(Cc1ccccc1)OC=CCC(C)=O + F -> C=CC(CF)OC=CCC(C)=O + c1ccccc1; broken C-C in C=CC(Cc1ccccc1)OC=CCC(C)=O 444.2, F-H in F 570.3; formed C-F in C=CC(CF)OC=CCC(C)=O 469.7, C-H in c1ccccc1 471.0; ΔH 1014.5 - 940.7 = 73.8 kJ/mol

C=CC(F)OC=CCC(=O)O + CCl -> C=CC(F)OC=CC + O=C(O)CCl; broken C-C in C=CC(F)OC=CCC(=O)O 414.1, C-Cl in CCl 349.7; formed C-C in C=CC(F)OC=CC 431.1, C-Cl in O=C(O)CCl 317.5; ΔH 763.8 - 748.6 = 15.2 kJ/mol

C=CC(O)OC=CF + Br -> C=CBr + OCOC=CF; broken C-C in C=CC(O)OC=CF 417.3, Br-H in Br 364.7; formed C-Br in C=CBr 333.9, C-H in OCOC=CF 408.3; ΔH 782.0 - 742.2 = 39.8 kJ/mol

C=CC(OC)OC=CC(C)=O + CCl -> C=CC(OC)OC + CC(=O)C=CCl; broken O-C in C=CC(OC)OC=CC(C)=O 425.0, C-Cl in CCl 349.7; formed O-C in C=CC(OC)OC 350.3, C-Cl in CC(=O)C=CCl 393.2; ΔH 774.7 - 743.5 = 31.2 kJ/mol